Calculated isomers (gas phase, 298.15 K):

C10H12N2O4S (±3 kJ/mol)

| isomer | ΔH relative to the lowest isomer listed (kJ/mol) |
| --- | --- |
| C=Cc1cnc(O[C@H](C)S(N)(=O)=O)cc1C=O | 180 |
| CS(=O)(=O)c1cccc(C(=O)NCC(N)=O)c1 | 0 |

C13H17NO (±1 kJ/mol)

| isomer | ΔH relative to the lowest isomer listed (kJ/mol) |
| --- | --- |
| C=C[C@H]1C[C@@H](OCC)Cc2cnccc21 | 1 |
| C=C[C@H]1C[C@H](OCC)Cc2cnccc21 | 0 |